Conformers of C#CCC(=O)/C([SiH3])=C\C=C, calculated (gas phase, atoms numbered as in the SMILES, hydrogens last, ±0.1 kcal/mol):

| conformer | shape | energy above the lowest (kcal/mol) |
| --- | --- | --- |
| 1 | C2-C3-C4-O5 122°; C3-C4-C6-Si7 -38°; C6-C8-C9-C10 -179° | 0.00 |
| 2 | C2-C3-C4-O5 117°; C3-C4-C6-Si7 112°; C6-C8-C9-C10 177° | 1.30 |
| 3 | C2-C3-C4-O5 -117°; C3-C4-C6-Si7 -116°; C6-C8-C9-C10 37° | 2.75 |
| 4 | C2-C3-C4-O5 -36°; C3-C4-C6-Si7 124°; C6-C8-C9-C10 -33° | 2.96 |